Enthalpies of homolysis of N#CC(N)CCCO, computed (gas phase, 298.15 K, from a machine-learned potential, ±0.02 eV)

| bond | radicals formed | enthalpy of homolysis (eV) |
| --- | --- | --- |
| C-C | [C]#N + N[CH]CCCO | 4.875 |
| C-N | N#C[CH]CCCO + amino radical ([NH2]) | 3.394 |
| C-C | N#C[CH]N + [CH2]CCO | 3.281 |
| C-C | [CH2]C(N)C#N + [CH2]CO | 4.009 |
| C-C | [CH2]CC(N)C#N + [CH2]O | 3.792 |
| C-O | [CH2]CCC(N)C#N + hydroxyl radical ([OH]) | 4.138 |
| C-H | N#C[C](N)CCCO + hydrogen atom ([H]) | 3.619 |
| N-H | N#CC([NH])CCCO + hydrogen atom ([H]) | 4.459 |
| C-H | N#CC(N)[CH]CCO + hydrogen atom ([H]) | 4.271 |
| C-H | N#CC(N)C[CH]CO + hydrogen atom ([H]) | 4.296 |
| C-H | N#CC(N)CC[CH]O + hydrogen atom ([H]) | 4.126 |
| O-H | N#CC(N)CCC[O] + hydrogen atom ([H]) | 4.607 |